Conformers, computed (isolated molecules, atoms numbered as in the SMILES, hydrogens last, ±0.4 kJ/mol):

C[C@](O)(C#N)CO:

conformer,shape,energy above the lowest (kJ/mol)
1,C1-C2-O3-H11 164°; C1-C2-C6-O7 -174°; C2-C6-O7-H14 -76°; hydrogen bond O3-H···O7 2.25 Å,0.00
2,C1-C2-O3-H11 -51°; C1-C2-C6-O7 -60°; C2-C6-O7-H14 -61°,6.99
3,C1-C2-O3-H11 168°; C1-C2-C6-O7 -173°; C2-C6-O7-H14 -178°; hydrogen bond O3-H···O7 2.20 Å,7.22
4,C1-C2-O3-H11 -68°; C1-C2-C6-O7 -179°; C2-C6-O7-H14 53°,9.26
5,C1-C2-O3-H11 77°; C1-C2-C6-O7 -65°; C2-C6-O7-H14 -164°; hydrogen bond O3-H···O7 2.20 Å,11.94

14
C[C@](O)(C#N)CO conformer 1, 0.00 kJ/mol
C -0.03 -0.34 1.62
C 0.33 -0.03 0.19
O 1.44 -0.82 -0.18
C 0.67 1.42 0.05
N 0.88 2.54 -0.13
C -0.84 -0.31 -0.76
O -0.43 -0.14 -2.11
H 0.83 -0.15 2.27
H -0.87 0.26 1.96
H -0.29 -1.40 1.69
H 1.49 -0.80 -1.14
H -1.69 0.32 -0.51
H -1.11 -1.36 -0.65
H -0.38 0.80 -2.29

14
C[C@](O)(C#N)CO conformer 2, 6.99 kJ/mol
C 1.14 0.81 0.17
C 0.16 -0.33 -0.02
O -0.08 -1.03 1.19
C 0.66 -1.26 -1.06
N 1.07 -1.97 -1.87
C -1.23 0.17 -0.46
O -1.77 1.03 0.51
H 2.09 0.44 0.55
H 1.33 1.32 -0.77
H 0.72 1.52 0.88
H 0.76 -1.27 1.58
H -1.86 -0.70 -0.63
H -1.13 0.73 -1.39
H -1.85 0.53 1.32

14
C[C@](O)(C#N)CO conformer 3, 7.22 kJ/mol
C -0.36 -1.40 0.80
C 0.32 -0.25 0.08
O 1.08 -0.80 -0.97
C 1.20 0.48 1.03
N 1.88 1.04 1.78
C -0.71 0.72 -0.48
O 0.01 1.65 -1.26
H -0.99 -1.93 0.10
H -0.96 -1.03 1.63
H 0.40 -2.08 1.19
H 1.35 -0.07 -1.53
H -1.41 0.15 -1.09
H -1.24 1.21 0.34
H -0.59 2.31 -1.61

14
C[C@](O)(C#N)CO conformer 4, 9.26 kJ/mol
C 0.68 1.25 0.60
C -0.16 0.05 0.18
O -1.47 0.43 -0.19
C -0.22 -0.92 1.30
N -0.27 -1.63 2.21
C 0.42 -0.62 -1.06
O -0.34 -1.72 -1.48
H 0.70 1.97 -0.22
H 1.69 0.95 0.85
H 0.24 1.73 1.48
H -1.95 0.74 0.58
H 1.43 -0.98 -0.85
H 0.48 0.16 -1.83
H -1.25 -1.41 -1.57

C[C@](O)(C#N)C[N+](=O)[O-]:

conformer,shape,energy above the lowest (kJ/mol)
1,C1-C2-O3-H13 175°; C1-C2-C6-N7 176°; C2-C6-N7-O8 31°; hydrogen bond O3-H···O8 2.00 Å,0.00
2,C1-C2-O3-H13 -47°; C1-C2-C6-N7 -64°; C2-C6-N7-O8 -107°,13.80
3,C1-C2-O3-H13 -67°; C1-C2-C6-N7 51°; C2-C6-N7-O8 -106°,14.70
4,C1-C2-O3-H13 -70°; C1-C2-C6-N7 -172°; C2-C6-N7-O8 -56°,16.58

15
C[C@](O)(C#N)C[N+](=O)[O-] conformer 1, 0.00 kJ/mol
C 1.21 0.82 -1.11
C 0.07 -0.00 -0.53
O 0.13 -1.27 -1.13
C -1.22 0.67 -0.85
N -2.21 1.21 -1.09
C 0.23 -0.06 0.98
N -0.90 -0.77 1.67
O -1.48 -1.66 1.06
O -1.15 -0.42 2.81
H 1.12 0.83 -2.19
H 2.15 0.34 -0.84
H 1.19 1.84 -0.73
H -0.54 -1.82 -0.70
H 0.28 0.92 1.43
H 1.12 -0.64 1.22

15
C[C@](O)(C#N)C[N+](=O)[O-] conformer 2, 13.80 kJ/mol
C 0.96 -0.75 -0.86
C 0.46 0.16 0.26
O 0.61 1.52 -0.06
C 1.22 -0.16 1.50
N 1.82 -0.42 2.46
C -1.01 -0.02 0.62
N -1.89 0.35 -0.53
O -2.51 1.39 -0.45
O -1.92 -0.43 -1.47
H 0.45 -0.50 -1.78
H 0.78 -1.79 -0.61
H 2.04 -0.61 -0.98
H 1.49 1.67 -0.41
H -1.23 -1.06 0.86
H -1.28 0.65 1.43

15
C[C@](O)(C#N)C[N+](=O)[O-] conformer 3, 14.70 kJ/mol
C -0.85 0.75 0.89
C -0.20 -0.49 0.30
O -1.11 -1.58 0.24
C 0.97 -0.88 1.12
N 1.82 -1.22 1.82
C 0.18 -0.31 -1.17
N 0.96 0.95 -1.35
O 0.40 1.89 -1.88
O 2.11 0.95 -0.93
H -1.71 1.02 0.28
H -0.15 1.58 0.93
H -1.18 0.54 1.90
H -1.32 -1.86 1.13
H 0.80 -1.13 -1.52
H -0.73 -0.21 -1.75

15
C[C@](O)(C#N)C[N+](=O)[O-] conformer 4, 16.58 kJ/mol
C 0.39 -1.11 -1.29
C -0.27 -0.19 -0.26
O -1.16 -0.89 0.57
C -0.97 0.89 -0.99
N -1.54 1.64 -1.66
C 0.81 0.35 0.67
N 0.22 1.11 1.81
O -0.52 2.04 1.54
O 0.54 0.75 2.93
H 1.12 -0.57 -1.89
H 0.87 -1.93 -0.77
H -0.37 -1.50 -1.96
H -1.93 -1.16 0.06
H 1.47 1.04 0.15
H 1.36 -0.47 1.10

C[C@](O)(C#N)Cc1ccc(C(F)(F)F)cc1:

conformer,shape,energy above the lowest (kJ/mol)
1,C1-C2-O3-H20 177°; C1-C2-C6-C7 -175°; C2-C6-C7-C8 -88°; C9-C10-C11-F12 -29°,0.00
2,C1-C2-O3-H20 -58°; C1-C2-C6-C7 57°; C2-C6-C7-C8 -97°; C9-C10-C11-F12 -152°,5.31
3,C1-C2-O3-H20 -178°; C1-C2-C6-C7 58°; C2-C6-C7-C8 -97°; C9-C10-C11-F12 -152°,5.78
4,C1-C2-O3-H20 -62°; C1-C2-C6-C7 176°; C2-C6-C7-C8 -96°; C9-C10-C11-F12 -150°,6.55
5,C1-C2-O3-H20 -53°; C1-C2-C6-C7 -55°; C2-C6-C7-C8 103°; C9-C10-C11-F12 33°,6.61

C[C@](O)(C#N)S(C)(=O)=O:

conformer,shape,energy above the lowest (kJ/mol)
1,C1-C2-O3-H13 67°; C1-C2-S6-C7 171°; hydrogen bond O3-H···O8 2.29 Å,0.00
2,C1-C2-O3-H13 166°; C1-C2-S6-C7 82°; hydrogen bond O3-H···O8 2.21 Å,4.74
3,C1-C2-O3-H13 178°; C1-C2-S6-C7 -55°,6.83

16
C[C@](O)(C#N)S(C)(=O)=O conformer 1, 0.00 kJ/mol
C 0.46 -1.86 -0.62
C -0.05 -0.43 -0.64
O -1.37 -0.31 -1.07
C 0.79 0.43 -1.48
N 1.46 1.12 -2.12
S 0.03 0.19 1.09
C -0.30 1.92 0.95
O -1.09 -0.44 1.72
O 1.36 -0.00 1.60
H -0.15 -2.45 0.07
H 1.50 -1.90 -0.30
H 0.36 -2.27 -1.63
H -1.92 -0.73 -0.39
H -1.22 2.05 0.40
H 0.54 2.40 0.46
H -0.41 2.27 1.97

16
C[C@](O)(C#N)S(C)(=O)=O conformer 2, 4.74 kJ/mol
C -0.28 -1.62 -0.78
C -0.71 -0.19 -0.53
O -2.10 -0.13 -0.50
C -0.13 0.73 -1.53
N 0.35 1.46 -2.29
S -0.15 0.38 1.14
C 1.53 0.87 0.95
O -0.95 1.55 1.38
O -0.21 -0.74 2.02
H -0.67 -2.24 0.02
H 0.80 -1.71 -0.82
H -0.69 -1.95 -1.74
H -2.35 0.72 -0.12
H 1.59 1.71 0.27
H 2.11 0.02 0.60
H 1.85 1.15 1.95

16
C[C@](O)(C#N)S(C)(=O)=O conformer 3, 6.83 kJ/mol
C -1.13 0.51 -1.10
C -0.70 0.34 0.34
O -1.33 -0.79 0.88
C -1.00 1.55 1.12
N -1.27 2.49 1.74
S 1.11 0.10 0.50
C 1.44 -1.28 -0.55
O 1.77 1.26 -0.03
O 1.31 -0.31 1.86
H -0.97 -0.42 -1.64
H -0.57 1.32 -1.56
H -2.19 0.74 -1.13
H -1.02 -0.90 1.78
H 1.33 -0.98 -1.59
H 0.77 -2.09 -0.28
H 2.47 -1.55 -0.34

C[C@](O)(C#N)[Si](C)(C)C:

conformer,shape,energy above the lowest (kJ/mol)
1,C1-C2-O3-H13 -59°; C1-C2-Si6-C7 -179°,0.00
2,C1-C2-O3-H13 65°; C1-C2-Si6-C7 -65°,9.22

C[C@](O)(Cl)C#N:

conformer,shape,energy above the lowest (kJ/mol)
1,C1-C2-O3-H10 179°,0.00
2,C1-C2-O3-H10 71°,16.89

10
C[C@](O)(Cl)C#N conformer 1, 0.00 kJ/mol
C 0.93 -0.15 -0.76
C -0.20 -0.18 0.25
O 0.33 0.00 1.51
Cl -1.05 -1.77 0.14
C -1.23 0.84 -0.05
N -2.00 1.67 -0.27
H 1.43 0.82 -0.69
H 1.63 -0.94 -0.51
H 0.54 -0.29 -1.76
H -0.37 0.00 2.16

10
C[C@](O)(Cl)C#N conformer 2, 16.89 kJ/mol
C -0.08 -0.81 0.77
C -0.32 0.33 -0.20
O -0.04 1.58 0.37
Cl -2.03 0.38 -0.66
C 0.47 0.14 -1.43
N 1.15 -0.03 -2.35
H 0.97 -0.83 1.06
H -0.70 -0.65 1.65
H -0.35 -1.76 0.31
H 0.92 1.66 0.47